## Enthalpies of homolysis, calculated (gas phase, 298.15 K, ±2 kJ/mol)

### C#CCN(C)C(=O)CS

bond: radicals formed | enthalpy of homolysis (kJ/mol)
C-S: C#CCN(C)C([CH2])=O + sulfanyl radical, [SH] | 296.7
C-N: C#C[CH2] + C[N]C(=O)CS | 320.1
C-C: C#CCN(C)[C]=O + [CH2]S | 329.4
C-H: C#C[CH]N(C)C(=O)CS + hydrogen atom, [H] | 343.3
C-H: C#CCN(C)C(=O)[CH]S + hydrogen atom, [H] | 356.0
S-H: C#CCN(C)C(=O)C[S] + hydrogen atom, [H] | 367.0
C-N: C#CC[N]C(=O)CS + methyl radical, [CH3] | 376.4
C-N: C#CC[N]C + O=[C]CS | 382.9
C-H: C#CCN([CH2])C(=O)CS + hydrogen atom, [H] | 393.1
C-C: [C]#C + [CH2]N(C)C(=O)CS | 482.8
C-H: [C]#CCN(C)C(=O)CS + hydrogen atom, [H] | 558.0

### C=C(C)CN(C)C(C)=O

C-N: [CH2]C(=C)C + C[N]C(C)=O | 323.1
C-H: C=C(C)[CH]N(C)C(C)=O + hydrogen atom, [H] | 354.0
C-C: C=C(C)CN(C)[C]=O + methyl radical, [CH3] | 359.7
C-H: [CH2]C(=C)CN(C)C(C)=O + hydrogen atom, [H] | 373.3
C-N: C=C(C)C[N]C(C)=O + methyl radical, [CH3] | 376.4
C-C: C=[C]C + [CH2]N(C)C(C)=O | 380.7
C-N: C=C(C)C[N]C + acetyl radical, C[C]=O | 382.0
C-H: [CH2]N(CC(=C)C)C(C)=O + hydrogen atom, [H] | 385.3
C-H: [CH2]C(=O)N(C)CC(=C)C + hydrogen atom, [H] | 413.6
C-C: C=[C]CN(C)C(C)=O + methyl radical, [CH3] | 421.2
C-H: [CH]=C(C)CN(C)C(C)=O + hydrogen atom, [H] | 469.3